Computed deprotonation enthalpies of CSCC(CN)[N+](=O)[O-] (gas phase, 298.15 K, ±0.02 eV)

ion formed,atom,deprotonation enthalpy (eV)
CSC[C-](CN)[N+](=O)[O-],C,14.916
CSCC(C[NH-])[N+](=O)[O-],N,16.194